**Reaction enthalpies from bond strengths, calculated (isolated molecules, 298.15 K, bond dissociation enthalpies in kcal/mol, ±0.5 kcal/mol)**

OCC1CCCS1 + O (water) -> OO (hydrogen peroxide) + CC1CCCS1
Broken: O-C in OCC1CCCS1 95.4, O-H in O (water) 118.6
Formed: O-O in OO (hydrogen peroxide) 50.1, C-H in CC1CCCS1 100.7
ΔH = 214.0 - 150.8 = 63.2 kcal/mol

OCCC1CCCCO1 + O (water) -> OCC1CCCCO1 + CO (methanol)
Broken: C-C in OCCC1CCCCO1 89.7, O-H in O (water) 118.6
Formed: C-O in OCC1CCCCO1 96.7, C-H in CO (methanol) 96.0
ΔH = 208.3 - 192.7 = 15.6 kcal/mol

OCCC1CCCSC1 + Cl (hydrogen chloride) -> OCCl + CC1CCCSC1
Broken: C-C in OCCC1CCCSC1 86.1, Cl-H in Cl (hydrogen chloride) 103.0
Formed: C-Cl in OCCl 83.2, C-H in CC1CCCSC1 101.9
ΔH = 189.1 - 185.1 = 4.0 kcal/mol